Tautomers (computed, isolated molecules, 298.15 K, machine-learned potential, ±1.7 kJ/mol)

tautomer A: tautomer B; ΔH (A to B) (kJ/mol); ΔG (A to B) (kJ/mol)
CC(C)(C)COC=CO: CC(C)(C)COCC=O; -20.0; -23.1
c1ccc(Cc2cc(C3CC3)[nH]n2)cc1: c1ccc(Cc2cc(C3CC3)n[nH]2)cc1; -2.3; -1.9
CP(C)C1=CCON1: CP(C)C1=NOCC1; -70.2; -69.8
C=C(C)CNC(O)C=N: C=C(C)CNC(=O)CN; -104.3; -107.3
C=C(C)CNC(O)=CN: C=C(C)CNC(=O)CN; -110.6; -110.6
C=C(C)CN=C(O)CN: C=C(C)CNC(=O)CN; -58.6; -59.9
C=C(O)c1cc(C(C)(C)C)no1: CC(=O)c1cc(C(C)(C)C)no1; -44.6; -46.8
C=CC=C(F)C(O)=CF: C=CC=C(F)C(=O)CF; -37.0; -37.2